Interaction energies of O=C1CCC1 and fluoromethane, CF, C···F, computed (isolated molecules, molecules kept rigid in the shapes that they have in contact, zero with the same shapes far apart, ±0.4 kJ/mol):

distance (Å): energy (kJ/mol)
2.49: -9
2.69: -17
2.89: -19
3.09: -18
3.29: -16
3.59: -12
3.89: -9
4.39: -6
4.89: -4
5.89: -2
6.89: -1
8.89: -1